# Vibrations of CS(=O)(=O)[SiH2]C[N+](=O)[O-], C2H7NO4SSi, calculated (isolated molecules, harmonic)

Harmonic vibrations (cm^-1): 27, 46, 84, 125, 160, 178, 217, 226, 329, 350, 428, 449, 511, 556, 578, 636, 710, 732, 764, 808, 863, 932, 946, 971, 978, 1140, 1220, 1257, 1327, 1344, 1405, 1440, 1450, 1464, 1606, 2287, 2307, 3059, 3068, 3154, 3160, 3195
Zero-point energy: 66.5 kcal/mol
Entropy at 298.15 K (vibrations below 60 cm^-1 counted as 60): 434.3 J/(mol K)
Rotational constants (GHz): 2.391, 0.736, 0.672